Enthalpies of isomers of C10H13NO2 (computed, isolated molecules, 298.15 K, ±0.2 kcal/mol)

| isomer | ΔH relative to the lowest isomer listed (kcal/mol) |
| --- | --- |
| C=C[C@@H](CC(=O)O)C[C@@H](C#N)C=C | 0.0 |
| C=C[C@@H](CC(=O)O)C[C@H](C#N)C=C | 0.2 |